## Proton affinities, computed (isolated molecules, 298.15 K, ±0.5 kcal/mol)

### CC(=O)Oc1coc(C(C)C)n1

| ion formed | atom | proton affinity (kcal/mol) |
| --- | --- | --- |
| CC(=O)Oc1coc(C(C)C)[nH+]1 | N | 218.9 |
| CC(=[OH+])Oc1coc(C(C)C)n1 | O | 208.1 |

### CC(=O)Oc1coc(C(F)(F)F)n1

| ion formed | atom | proton affinity (kcal/mol) |
| --- | --- | --- |
| CC(=O)Oc1coc(C(F)(F)F)[nH+]1 | N | 201.0 |
| CC(=[OH+])Oc1coc(C(F)(F)F)n1 | O | 194.5 |

### CC(=O)Oc1coc(C(N)=O)n1

| ion formed | atom | proton affinity (kcal/mol) |
| --- | --- | --- |
| CC(=O)Oc1coc(C(N)=O)[nH+]1 | N | 210.6 |
| CC(=O)Oc1coc(C(N)=[OH+])n1 | O | 208.5 |
| CC(=[OH+])Oc1coc(C(N)=O)n1 | O | 199.4 |

### CC(=O)Oc1coc(Cc2ccccc2)n1

| ion formed | atom | proton affinity (kcal/mol) |
| --- | --- | --- |
| CC(=O)Oc1coc(Cc2ccccc2)[nH+]1 | N | 221.3 |
| CC(=[OH+])Oc1coc(Cc2ccccc2)n1 | O | 209.2 |

### CC(=O)Oc1coc(F)n1

| ion formed | atom | proton affinity (kcal/mol) |
| --- | --- | --- |
| CC(=O)Oc1coc(F)[nH+]1 | N | 201.9 |
| CC(=[OH+])Oc1coc(F)n1 | O | 196.3 |

### CC(=O)Oc1coc(N)n1

| ion formed | atom | proton affinity (kcal/mol) |
| --- | --- | --- |
| CC(=O)Oc1coc(N)[nH+]1 | N | 219.7 |
| CC(=[OH+])Oc1coc(N)n1 | O | 209.4 |
| CC(=O)Oc1coc([NH3+])n1 | N | 193.1 |

### CC(=O)Oc1coc(OC(C)=O)n1

| ion formed | atom | proton affinity (kcal/mol) |
| --- | --- | --- |
| CC(=O)Oc1coc(OC(C)=O)[nH+]1 | N | 217.3 |
| CC(=O)Oc1nc(OC(C)=[OH+])co1 | O | 205.3 |

### CC(=O)Oc1coc(S)n1

| ion formed | atom | proton affinity (kcal/mol) |
| --- | --- | --- |
| CC(=O)Oc1coc(S)[nH+]1 | N | 212.8 |
| CC(=[OH+])Oc1coc(S)n1 | O | 203.3 |
| CC(=O)Oc1coc([SH2+])n1 | S | 173.2 |

### CC(=O)Oc1coc([N+](=O)[O-])n1

| ion formed | atom | proton affinity (kcal/mol) |
| --- | --- | --- |
| CC(=O)Oc1coc([N+](=O)[O-])[nH+]1 | N | 195.9 |
| CC(=[OH+])Oc1coc([N+](=O)[O-])n1 | O | 190.3 |

### CC(=O)Oc1nc(-c2ccccc2)co1

| ion formed | atom | proton affinity (kcal/mol) |
| --- | --- | --- |
| CC(=O)Oc1[nH+]c(-c2ccccc2)co1 | N | 221.9 |

### CC(=O)Oc1nc(Br)co1

| ion formed | atom | proton affinity (kcal/mol) |
| --- | --- | --- |
| CC(=O)Oc1[nH+]c(Br)co1 | N | 213.9 |

### CC(=O)Oc1nc(C#N)co1

| ion formed | atom | proton affinity (kcal/mol) |
| --- | --- | --- |
| CC(=O)Oc1[nH+]c(C#N)co1 | N | 205.2 |
| CC(=[OH+])Oc1nc(C#N)co1 | O | 190.4 |
| CC(=O)Oc1nc(C#[NH+])co1 | N | 188.8 |